Computed bond dissociation enthalpy by substituent (isolated molecules, 298.15 K, ±0.03 eV)

substituent	molecule	product	bond dissociation enthalpy (eV)
tert-butyl	CC(C)(C)c1ccncc1C(C)(C)C	CC(C)(C)c1c[c]ncc1C(C)(C)C + [H]	4.668
phenyl	CC(C)(C)c1ccncc1-c1ccccc1	CC(C)(C)c1c[c]ncc1-c1ccccc1 + [H]	4.658
dimethylamino	CN(C)c1cnccc1C(C)(C)C	CN(C)c1cn[c]cc1C(C)(C)C + [H]	4.668
methyl	Cc1cnccc1C(C)(C)C	Cc1cn[c]cc1C(C)(C)C + [H]	4.665
hydroxymethyl	CC(C)(C)c1ccncc1CO	CC(C)(C)c1c[c]ncc1CO + [H]	4.663
isopropyl	CC(C)c1cnccc1C(C)(C)C	CC(C)c1cn[c]cc1C(C)(C)C + [H]	4.665
acetyl	CC(=O)c1cnccc1C(C)(C)C	CC(=O)c1cn[c]cc1C(C)(C)C + [H]	4.668
vinyl	C=Cc1cnccc1C(C)(C)C	C=Cc1cn[c]cc1C(C)(C)C + [H]	4.664